## Reaction enthalpies from bond strengths, computed (gas phase, 298.15 K, bond dissociation enthalpies in kcal/mol, ±0.5 kcal/mol)

COC(=O)C(C)(C)CS + CCl -> CCS + COC(=O)C(C)(C)Cl; broken C-C in COC(=O)C(C)(C)CS 74.3, C-Cl in CCl 83.6; formed C-C in CCS 83.7, C-Cl in COC(=O)C(C)(C)Cl 73.9; ΔH 157.9 - 157.6 = 0.3 kcal/mol

NC1CC1C=CCF + CCl -> C + NC1C(Cl)C1C=CCF; broken H-C in NC1CC1C=CCF 109.3, C-Cl in CCl 83.6; formed H-C in C 104.7, C-Cl in NC1C(Cl)C1C=CCF 92.1; ΔH 192.9 - 196.8 = -3.9 kcal/mol

CC1C=CCCC1 + F -> FC1C=CCCC1 + C; broken C-C in CC1C=CCCC1 73.7, F-H in F 136.3; formed C-F in FC1C=CCCC1 99.0, C-H in C 104.7; ΔH 210.0 - 203.7 = 6.3 kcal/mol

N#CCOC(F)(F)F + OO -> OCOC(F)(F)F + N#CO; broken C-C in N#CCOC(F)(F)F 113.0, O-O in OO 50.1; formed C-O in OCOC(F)(F)F 99.8, C-O in N#CO 117.6; ΔH 163.1 - 217.4 = -54.3 kcal/mol

CCCN=CCC(N)=O + S -> CCCS + N=CCC(N)=O; broken C-N in CCCN=CCC(N)=O 78.1, S-H in S 90.9; formed C-S in CCCS 74.7, N-H in N=CCC(N)=O 92.1; ΔH 169.0 - 166.8 = 2.2 kcal/mol